Calculated reaction enthalpies from bond strengths (isolated molecules, 298.15 K, bond dissociation enthalpies in kcal/mol, ±0.6 kcal/mol)

CN=C(Cc1ccncc1)OC + ammonia (N) → methylamine (CN) + CN=C(O)Cc1ccncc1: ΔH 0.7 kcal/mol
  broken: C-O in CN=C(Cc1ccncc1)OC 71.2, N-H in ammonia (N) 107.2
  formed: C-N in methylamine (CN) 84.2, O-H in CN=C(O)Cc1ccncc1 93.5